**Bonds broken and formed (calculated, isolated molecules, 298.15 K, bond dissociation enthalpies in kcal/mol, machine-learned potential, ±0.5 kcal/mol)**

CC(CCF)OC(=O)Cc1ccncc1 + Br -> CC(Br)CCF + O=C(O)Cc1ccncc1: ΔH -3.0 kcal/mol
  broken: C-O in CC(CCF)OC(=O)Cc1ccncc1 91.1, Br-H in Br 87.2
  formed: C-Br in CC(Br)CCF 71.7, O-H in O=C(O)Cc1ccncc1 109.6

CC(CCl)OC(=O)CN + Cl -> ClCCl + CCOC(=O)CN: ΔH 13.4 kcal/mol
  broken: C-C in CC(CCl)OC(=O)CN 87.1, Cl-H in Cl 103.0
  formed: C-Cl in ClCCl 78.8, C-H in CCOC(=O)CN 97.9

CC(CN)OC(=O)CP(C)C + S -> CP(C)CS + CC(CN)OC=O: ΔH 11.4 kcal/mol
  broken: C-C in CC(CN)OC(=O)CP(C)C 88.8, S-H in S 90.9
  formed: C-S in CP(C)CS 69.9, C-H in CC(CN)OC=O 98.4